# Vibrations, computed (isolated molecules, harmonic)

## C=Cc1ccnc(N)c1, C7H8N2

Harmonic vibrations (cm^-1): 35, 197, 207, 215, 357, 381, 438, 457, 520, 557, 580, 597, 729, 756, 772, 827, 874, 936, 957, 985, 1008, 1016, 1048, 1078, 1156, 1204, 1287, 1328, 1345, 1355, 1441, 1479, 1530, 1607, 1642, 1658, 1688, 3154, 3163, 3175, 3177, 3215, 3250, 3581, 3699
Zero-point energy: 363 kJ/mol
Entropy at 298.15 K (vibrations below 60 cm^-1 counted as 60): 366.7 J/(mol K)
Rotational constants (GHz): 3.864, 1.147, 0.885

## COC(=O)[C@@]1(P(C)C)S[C@H]2NC[C@@H](B(O)O)[C@H]2[C@@H]1N(C)C, C12H24BN2O4PS

Harmonic vibrations (cm^-1): 32, 48, 56, 76, 95, 105, 111, 121, 134, 143, 160, 164, 182, 193, 207, 210, 218, 232, 245, 246, 263, 272, 280, 292, 314, 326, 355, 361, 378, 402, 416, 432, 445, 496, 520, 541, 575, 602, 638, 673, 684, 693, 723, 729, 752, 786, 813, 827, 856, 870, 878, 900, 908, 921, 943, 966, 976, 998, 1011, 1024, 1034, 1054, 1066, 1070, 1079, 1111, 1118, 1123, 1133, 1185, 1189, 1208, 1217, 1221, 1224, 1227, 1254, 1261, 1290, 1307, 1313, 1318, 1333, 1334, 1345, 1369, 1402, 1419, 1434, 1441, 1446, 1460, 1464, 1470, 1473, 1475, 1478, 1491, 1496, 1502, 1505, 1509, 1523, 1528, 1773, 2909, 2951, 2981, 3001, 3031, 3032, 3059, 3061, 3066, 3082, 3092, 3112, 3114, 3115, 3117, 3120, 3131, 3133, 3147, 3154, 3174, 3537, 3845, 3880
Zero-point energy: 983 kJ/mol
Entropy at 298.15 K (vibrations below 60 cm^-1 counted as 60): 663.9 J/(mol K)
Rotational constants (GHz): 0.345, 0.265, 0.245

## ONc1ncccc1OCc1ccc2scnc2c1, C13H11N3O2S

Harmonic vibrations (cm^-1): 18, 25, 35, 104, 133, 146, 151, 212, 228, 264, 274, 312, 337, 372, 412, 417, 428, 492, 501, 512, 543, 552, 577, 602, 622, 627, 696, 700, 708, 747, 775, 778, 793, 817, 829, 847, 859, 901, 910, 919, 943, 971, 978, 1043, 1050, 1066, 1084, 1096, 1146, 1162, 1177, 1224, 1245, 1276, 1283, 1295, 1311, 1324, 1349, 1378, 1393, 1415, 1457, 1484, 1488, 1503, 1509, 1514, 1561, 1597, 1631, 1654, 1656, 3036, 3105, 3183, 3190, 3195, 3208, 3212, 3221, 3224, 3551, 3574
Zero-point energy: 593 kJ/mol
Entropy at 298.15 K (vibrations below 60 cm^-1 counted as 60): 519.8 J/(mol K)
Rotational constants (GHz): 0.823, 0.161, 0.157

## O=C[C@@H](Cc1ccco1)C(F)F, C8H8F2O2

Harmonic vibrations (cm^-1): 32, 47, 72, 74, 110, 190, 206, 242, 304, 345, 477, 537, 608, 610, 647, 673, 748, 770, 818, 831, 878, 884, 900, 946, 986, 1028, 1070, 1097, 1106, 1122, 1177, 1178, 1204, 1244, 1278, 1287, 1340, 1377, 1402, 1419, 1427, 1429, 1481, 1554, 1649, 1779, 2982, 3043, 3074, 3115, 3125, 3258, 3269, 3294
Zero-point energy: 393 kJ/mol
Entropy at 298.15 K (vibrations below 60 cm^-1 counted as 60): 445.2 J/(mol K)
Rotational constants (GHz): 1.561, 0.578, 0.513

## C=CCOC(=O)[C@@H](N)Cc1ccccc1, C12H15NO2

Harmonic vibrations (cm^-1): 30, 37, 55, 62, 84, 90, 116, 171, 225, 238, 282, 297, 324, 350, 356, 402, 411, 483, 515, 603, 628, 648, 697, 712, 756, 776, 837, 860, 877, 903, 930, 932, 950, 972, 988, 1004, 1006, 1012, 1019, 1028, 1050, 1056, 1096, 1138, 1165, 1175, 1188, 1199, 1217, 1229, 1260, 1273, 1317, 1327, 1349, 1360, 1368, 1386, 1425, 1470, 1487, 1492, 1505, 1534, 1632, 1654, 1669, 1702, 1784, 3049, 3061, 3089, 3111, 3113, 3146, 3165, 3170, 3171, 3185, 3194, 3206, 3240, 3492, 3576
Zero-point energy: 659 kJ/mol
Entropy at 298.15 K (vibrations below 60 cm^-1 counted as 60): 514.8 J/(mol K)
Rotational constants (GHz): 0.652, 0.581, 0.369